## Tautomeric equilibria, computed (gas phase, 298.15 K, ±0.5 kcal/mol)

| tautomer A | tautomer B | ΔH (A to B) (kcal/mol) | ΔG (A to B) (kcal/mol) |
| --- | --- | --- | --- |
| CN(CCN)C(=O)CCN | CN(CCN)C(O)=CCN | 21.1 | 21.6 |